# Conformers (computed, gas phase, atoms numbered as in the SMILES, hydrogens last, ±0.1 kcal/mol)

## C1CC[C@@H]2CSCNC[C@@H]2NC1

| conformer | shape | energy above the lowest (kcal/mol) |
| --- | --- | --- |
| 1 | differs in other angles | 0.00 |
| 2 | differs in other angles | 3.55 |
| 3 | differs in other angles | 4.44 |
| 4 | differs in other angles | 5.68 |
| 5 | differs in other angles | 5.91 |

## C1CC[C@@H]2CSCNC[C@H]2NC1

| conformer | shape | energy above the lowest (kcal/mol) |
| --- | --- | --- |
| 1 | differs in other angles | 0.00 |
| 2 | differs in other angles | 0.54 |
| 3 | differs in other angles | 1.61 |
| 4 | differs in other angles | 1.96 |
| 5 | differs in other angles | 2.19 |

## CCc1nc(CN)ncc1NS(=O)(=O)c1c[nH]c2cncnc12

| conformer | shape | energy above the lowest (kcal/mol) |
| --- | --- | --- |
| 1 | C1-C2-C3-N4 -57°; N4-C5-C6-N7 -150°; C5-C6-N7-H31 66°; C9-C10-N11-S12 67°; C10-N11-S12-O13 -49° | 0.00 |
| 2 | C1-C2-C3-N4 -5°; N4-C5-C6-N7 -24°; C5-C6-N7-H31 -65°; C9-C10-N11-S12 40°; C10-N11-S12-O13 -63° | 0.38 |
| 3 | C1-C2-C3-N4 -100°; N4-C5-C6-N7 -53°; C5-C6-N7-H31 54°; C9-C10-N11-S12 -42°; C10-N11-S12-O13 -165° | 0.49 |
| 4 | C1-C2-C3-N4 44°; N4-C5-C6-N7 40°; C5-C6-N7-H31 66°; C9-C10-N11-S12 98°; C10-N11-S12-O13 -177° | 0.65 |
| 5 | C1-C2-C3-N4 7°; N4-C5-C6-N7 147°; C5-C6-N7-H31 47°; C9-C10-N11-S12 -42°; C10-N11-S12-O13 -166° | 1.15 |